Isomers, computed (isolated molecules, 298.15 K)

**C7H10O3S (±0.009 eV)**

isomer	enthalpy above the lowest of these (eV)
C=C[C@@H](O)S/C=C\OC(C)=O	0.000
C=C[C@@H](O)S/C=C/OC(C)=O	0.043

**C8H8OS (±0.009 eV)**

isomer	enthalpy above the lowest of these (eV)
C=C(/C=C/S)c1ccco1	0.000
C=C(/C=C\S)c1ccco1	0.005

**C16H19N5O2 (±0.014 eV)**

isomer	enthalpy above the lowest of these (eV)
N#Cc1nc(C(=O)O)nnc1N[C@@]12CCCC[C@@]13CCC[C@H]3C2	0.000
N#Cc1nc(C(=O)O)nnc1N[C@@]12CCCC[C@]13CCC[C@@H]3C2	0.516

**C6H11F2OP (±0.02 eV)**

isomer	enthalpy above the lowest of these (eV)
CP(C)[C@@H](C=O)CC(F)F	0.000
CP(C)/C=C(\O)CC(F)F	0.047
CP(C)CO/C=C/C(F)F	0.856

**C7H7NOS (±0.02 eV)**

isomer	enthalpy above the lowest of these (eV)
NC(=O)/C=C/c1cccs1	0.000
O=C(S)Cc1ccncc1	0.087
O=C(CS)c1ccncc1	0.368
CC(=O)/N=C/c1cccs1	0.378
C[C@@](O)(C#N)c1cccs1	0.603
O/C=C\C=N\c1cccs1	0.972
O=C/C=N/Cc1cccs1	1.274
S/C=C\C=N\c1ccco1	1.554

**C15H24N4O3S2 (±0.04 eV)**

isomer	enthalpy above the lowest of these (eV)
C[C@@H](CNC(=O)N[C@@H]1COCSC[C@H]2COCC[C@@H]21)c1ncsn1	0.000
CNc1nnsc1S(=O)(=O)N[C@@]12CC[C@H](C(C)(C)CC(C)=O)[C@@H]1C2	1.720

**C10H7ClO3 (±0.03 eV)**

isomer	enthalpy above the lowest of these (eV)
O=C1C[C@@H](c2ccc(Cl)cc2)C(=O)O1	0.000
CC(=O)Oc1cc2ccc(Cl)cc2o1	0.713
COC(=O)c1ccc2cc(Cl)oc2c1	0.763

**C8H12O3S (±0.01 eV)**

isomer	enthalpy above the lowest of these (eV)
C=CO[C@@H](C=C)/C=C/S(C)(=O)=O	0.000
C=CO[C@@H](C=C)/C=C\S(C)(=O)=O	0.088